## Bond dissociation enthalpies (calculated, isolated molecules, 298.15 K, machine-learned potential, ±0.4 kcal/mol)

### NCc1ccc(O)cn1

bond	radicals formed	bond dissociation enthalpy (kcal/mol)
C-N	[NH2] + [CH2]c1ccc(O)cn1	74.1
C-C	[CH2]N + Oc1cc[c]nc1	92.8
C-O	NCc1cc[c]cn1 + [OH]	111.0
N-H	[NH]Cc1ccc(O)cn1 + [H]	99.4
C-H	N[CH]c1ccc(O)cn1 + [H]	77.3
C-H	NCc1[c]cc(O)cn1 + [H]	112.7
C-H	NCc1c[c]c(O)cn1 + [H]	112.6
O-H	NCc1ccc([O])cn1 + [H]	86.7
C-H	NCc1ccc(O)[c]n1 + [H]	105.9

### CC(N)Cl

bond	radicals formed	bond dissociation enthalpy (kcal/mol)
C-C	[CH3] + N[CH]Cl	88.2
C-N	C[CH]Cl + [NH2]	89.3
C-Cl	C[CH]N + [Cl]	83.2
C-H	[CH2]C(N)Cl + [H]	102.0
C-H	C[C](N)Cl + [H]	95.2
N-H	CC([NH])Cl + [H]	104.2